Geometry (computed, isolated molecules, Å, at the energy minimum):

23
C7H14N2
C -0.10 0.46 1.53
N 2.16 -0.16 -1.57
C 1.39 -1.17 -0.84
H 1.79 -1.37 0.17
H 0.20 1.39 -2.48
H 1.45 -2.10 -1.39
C -0.22 0.55 0.03
H -0.70 2.88 -2.16
H 3.11 -0.46 -1.70
H -0.62 -1.52 -0.18
H -1.55 1.34 -2.24
H 0.71 -0.22 1.81
C -0.07 -0.75 -0.73
H -2.48 -1.49 3.18
H -0.69 -1.85 2.92
C -1.39 -0.02 2.13
H 2.19 0.71 -1.05
H -2.24 0.63 2.00
C -1.53 -1.18 2.78
C -0.62 1.83 -1.92
H 0.14 1.46 1.91
N -0.44 1.70 -0.47
H -0.49 -0.67 -1.72
SMILES: C=CC/C(CCN)=N/C